**Conformers (computed, isolated molecules, atoms numbered as in the SMILES, hydrogens last, from a machine-learned potential, ±0.1 kcal/mol)**

**NS(=O)(=O)[C@@H]1C[C@@H]2CCC[C@@H]2CN1**

conformer: shape | ΔE (kcal/mol)
1: H14-N1-S2-O3 -12°; N1-S2-C5-C6 55°; S2 on C5 equatorial; C8 on C7 equatorial; C10 on C11 axial | 0.00
2: H14-N1-S2-O3 26°; N1-S2-C5-C6 -170°; S2 on C5 equatorial; C8 on C7 equatorial; C10 on C11 axial | 0.49
3: H14-N1-S2-O3 7°; N1-S2-C5-C6 -72°; S2 on C5 equatorial; C8 on C7 equatorial; C10 on C11 axial | 1.29
4: H14-N1-S2-O3 129°; N1-S2-C5-C6 -68° | 2.01
5: H14-N1-S2-O3 -1°; N1-S2-C5-C6 -68° | 2.25

**NS(=O)(=O)[C@@H]1C[C@@H]2CCC[C@H]2CN1**

1: H14-N1-S2-O3 -58°; N1-S2-C5-C6 62°; S2 on C5 equatorial; C8 on C7 equatorial; C10 on C11 equatorial | 0.00
2: H14-N1-S2-O3 -16°; N1-S2-C5-C6 56°; S2 on C5 equatorial; C8 on C7 equatorial; C10 on C11 equatorial | 0.60
3: H14-N1-S2-O3 19°; N1-S2-C5-C6 -168°; S2 on C5 equatorial; C8 on C7 equatorial; C10 on C11 equatorial | 1.12
4: H14-N1-S2-O3 6°; N1-S2-C5-C6 -70°; S2 on C5 equatorial; C8 on C7 equatorial; C10 on C11 equatorial | 2.01
5: H14-N1-S2-O3 -9°; N1-S2-C5-C6 79°; S2 on C5 equatorial; C8 on C7 equatorial; C10 on C11 equatorial | 3.12